Computed conformers of O=C(O)C/C=C\C=C\CO (gas phase, atoms numbered as in the SMILES, hydrogens last, ±0.004 eV)

| conformer | shape | relative energy (eV) |
| --- | --- | --- |
| 1 | O1-C2-O3-H11 2°; O1-C2-C4-C5 -102°; C2-C4-C5-C6 84°; C5-C6-C7-C8 179°; C7-C8-C9-O10 -120° | 0.000 |
| 2 | O1-C2-O3-H11 0°; O1-C2-C4-C5 8°; C2-C4-C5-C6 146°; C5-C6-C7-C8 179°; C7-C8-C9-O10 -121° | 0.001 |
| 3 | O1-C2-O3-H11 1°; O1-C2-C4-C5 -105°; C2-C4-C5-C6 94°; C5-C6-C7-C8 179°; C7-C8-C9-O10 121° | 0.011 |
| 4 | O1-C2-O3-H11 0°; O1-C2-C4-C5 10°; C2-C4-C5-C6 146°; C5-C6-C7-C8 180°; C7-C8-C9-O10 124° | 0.050 |
| 5 | O1-C2-O3-H11 1°; O1-C2-C4-C5 -108°; C2-C4-C5-C6 95°; C5-C6-C7-C8 178°; C7-C8-C9-O10 126° | 0.057 |